## Enthalpies of isomers, computed (gas phase, 298.15 K)

### C5H4F2N4O (±0.9 kJ/mol)

isomer,ΔH relative to the lowest isomer listed (kJ/mol)
O/N=C/c1cnc(C(F)F)nn1,0.0
O/N=C\c1cnc(C(F)F)nn1,9.2

### C4H3N3O2 (±1.7 kJ/mol)

isomer,ΔH relative to the lowest isomer listed (kJ/mol)
O=C(O)c1ncncn1,0.0
O=Cc1ncnc(O)n1,26.0
N#CCN(C#N)C(=O)O,60.6
O=C(O)c1cncnn1,93.5
O=C(O)c1cnncn1,97.4
Cc1nnc(OC#N)o1,220.6
C=C(C=O)c1nnno1,294.0
O=[N+]([O-])c1cncnc1,311.3
N#COCc1cnon1,358.9
O=[N+]([O-])c1ccnnc1,404.0

### C6H14N2OS (±1.9 kJ/mol)

isomer,ΔH relative to the lowest isomer listed (kJ/mol)
CCCNC(=O)[C@H](N)SC,0.0
CCNC(=O)[C@H](CN)SC,4.9
CN(C)CN(C)C(=O)CS,79.6
CSCN(C=O)CN(C)C,83.8
OCN1CCNCC[C@H]1S,126.9
NC[C@H]1CCSC[C@H]1NO,187.5

### C10H13NO (±0.9 kJ/mol)

isomer,ΔH relative to the lowest isomer listed (kJ/mol)
c1onc2c1C[C@H]1CCCC[C@@H]21,0.0
c1onc2c1C[C@H]1CCCC[C@H]21,4.5